Isomers, calculated (gas phase, 298.15 K)

C7H12BrNO (±0.02 eV)

isomer	enthalpy above the lowest of these (eV)
NC(=O)[C@@H]1CCCC[C@H]1Br	0.000
NC(=O)[C@@H]1CCC[C@@H](Br)C1	0.002
NC(=O)[C@H]1CC[C@H](Br)CC1	0.013
CC(=O)N[C@@H]1CCC[C@@H]1Br	0.336
CC(=O)N[C@@H]1CC[C@H](Br)C1	0.359
CC(C)(C)C[C@@](O)(Br)C#N	1.396
CN(C)C/C=C/C(=O)CBr	2.272
C=C[C@@H](Br)N/C=C\COC	2.749
C=C[C@@H](COC)N/C=C\Br	2.924
C=C[C@@H](Br)O/C=C/N(C)C	3.130
C=C(CO/C=C\Br)N(C)C	3.153
C=C(Br)CO/C=C/N(C)C	3.262

C8H16O (±0.008 eV)

isomer	enthalpy above the lowest of these (eV)
C[C@@H]1CC[C@H](CCO)C1	0.000
C[C@@H]1CC[C@@H](CCO)C1	0.011